Computed bond lengths and angles (isolated molecules, atoms numbered as in the SMILES, hydrogens last)

C/N=C(\CF)SC

{"bond": "C1-N2", "length_angstrom": 1.454}
{"bond": "N2=C3", "length_angstrom": 1.268}
{"bond": "C3-C4", "length_angstrom": 1.513}
{"bond": "C4-F5", "length_angstrom": 1.384}
{"bond": "C3-S6", "length_angstrom": 1.756}
{"bond": "S6-C7", "length_angstrom": 1.793}

{"angle": "C1-N2-C3", "value_degrees": 119.5}
{"angle": "N2-C3-C4", "value_degrees": 126.6}
{"angle": "N2-C3-S6", "value_degrees": 121.3}
{"angle": "C4-C3-S6", "value_degrees": 112.0}
{"angle": "C3-C4-F5", "value_degrees": 110.1}
{"angle": "C3-S6-C7", "value_degrees": 100.2}

C/C(O)=C/C(=O)CBr

{"bond": "C1-C2", "length_angstrom": 1.487}
{"bond": "C2-O3", "length_angstrom": 1.324}
{"bond": "C2=C4", "length_angstrom": 1.363}
{"bond": "C4-C5", "length_angstrom": 1.438}
{"bond": "C5=O6", "length_angstrom": 1.237}
{"bond": "C5-C7", "length_angstrom": 1.510}
{"bond": "C7-Br8", "length_angstrom": 1.942}

{"angle": "C1-C2-O3", "value_degrees": 113.6}
{"angle": "C1-C2-C4", "value_degrees": 124.0}
{"angle": "O3-C2-C4", "value_degrees": 122.4}
{"angle": "C2-C4-C5", "value_degrees": 120.4}
{"angle": "C4-C5-O6", "value_degrees": 123.1}
{"angle": "C4-C5-C7", "value_degrees": 118.7}
{"angle": "O6-C5-C7", "value_degrees": 118.2}
{"angle": "C5-C7-Br8", "value_degrees": 110.2}

C/C(O)=C\C(=O)CBr

{"bond": "C1-C2", "length_angstrom": 1.485}
{"bond": "C2-O3", "length_angstrom": 1.352}
{"bond": "C2=C4", "length_angstrom": 1.350}
{"bond": "C4-C5", "length_angstrom": 1.461}
{"bond": "C5=O6", "length_angstrom": 1.218}
{"bond": "C5-C7", "length_angstrom": 1.520}
{"bond": "C7-Br8", "length_angstrom": 1.943}

{"angle": "C1-C2-O3", "value_degrees": 110.9}
{"angle": "C1-C2-C4", "value_degrees": 127.9}
{"angle": "O3-C2-C4", "value_degrees": 121.2}
{"angle": "C2-C4-C5", "value_degrees": 125.9}
{"angle": "C4-C5-O6", "value_degrees": 126.3}
{"angle": "C4-C5-C7", "value_degrees": 115.7}
{"angle": "O6-C5-C7", "value_degrees": 118.0}
{"angle": "C5-C7-Br8", "value_degrees": 111.6}